## Computed deprotonation enthalpies of CN(C)c1ccc(CO)nn1 (gas phase, 298.15 K, ±2 kJ/mol)

ion formed: atom | deprotonation enthalpy (kJ/mol)
CN(C)c1ccc(C[O-])nn1: O | 1539